Geometry and vibrations, computed (isolated molecules, Å, at the energy minimum)

**CC(C)(C)CNC(=O)CC(=O)O, C8H15NO3**

27
CC(C)(C)CNC(=O)CC(=O)O
C -1.66 -1.38 -1.21
C -0.73 -1.53 -0.01
C -0.66 -3.00 0.40
C -1.25 -0.70 1.16
C 0.69 -1.09 -0.38
N 0.79 0.30 -0.79
C 1.27 1.26 0.01
O 1.65 1.04 1.16
C 1.34 2.65 -0.59
C 1.00 3.79 0.37
O 0.53 4.81 -0.04
O 1.31 3.59 1.64
H -1.30 -1.95 -2.07
H -2.66 -1.74 -0.97
H -1.76 -0.33 -1.51
H 0.01 -3.13 1.25
H -1.65 -3.36 0.68
H -0.30 -3.62 -0.42
H -0.60 -0.78 2.03
H -2.25 -1.03 1.44
H -1.32 0.36 0.89
H 1.35 -1.22 0.47
H 1.06 -1.72 -1.20
H 0.48 0.56 -1.71
H 0.71 2.76 -1.47
H 2.37 2.80 -0.90
H 1.60 2.66 1.75

Frequencies (harmonic, cm-1): 28, 44, 59, 94, 105, 190, 226, 262, 268, 274, 287, 317, 355, 375, 401, 411, 434, 481, 542, 558, 653, 662, 752, 773, 868, 897, 899, 931, 954, 955, 962, 970, 990, 1052, 1083, 1098, 1192, 1245, 1250, 1260, 1279, 1296, 1338, 1367, 1396, 1404, 1407, 1435, 1451, 1480, 1483, 1486, 1491, 1494, 1513, 1516, 1526, 1585, 1709, 1839, 3023, 3027, 3034, 3049, 3056, 3096, 3102, 3106, 3109, 3112, 3117, 3123, 3136, 3397, 3653
Zero-point energy: 145.5 kcal/mol
Entropy at 298.15 K (vibrations below 60 cm^-1 counted as 60): 478.4 J/(mol K)
Rotational constants (GHz): 2.015, 0.416, 0.406

**CO[C@@H]1[C@@H]2CCCN[C@@H]2[C@H](O)CN1C(N)=O, C10H19N3O3**

35
CO[C@@H]1[C@@H]2CCCN[C@@H]2[C@H](O)CN1C(N)=O
C 0.90 -2.71 -0.63
O 0.04 -1.64 -0.27
C 0.69 -0.68 0.54
C -0.33 0.30 1.11
C -1.46 -0.36 1.92
C -2.59 -0.92 1.07
C -3.04 0.08 0.00
N -1.92 0.56 -0.81
C -0.92 1.22 0.04
C 0.15 1.85 -0.84
O -0.44 2.55 -1.91
C 1.12 0.79 -1.36
N 1.68 0.03 -0.25
C 2.89 0.30 0.35
N 3.75 1.12 -0.36
O 3.19 -0.12 1.45
H 1.73 -2.36 -1.24
H 1.29 -3.20 0.27
H 0.30 -3.42 -1.20
H 1.23 -1.17 1.35
H 0.26 0.92 1.79
H -1.05 -1.14 2.57
H -1.87 0.41 2.59
H -3.44 -1.18 1.71
H -2.26 -1.83 0.57
H -3.78 -0.36 -0.65
H -3.50 0.96 0.47
H -1.48 -0.26 -1.23
H -1.45 2.03 0.54
H 0.72 2.56 -0.24
H -1.28 2.10 -2.06
H 0.59 0.10 -2.02
H 1.89 1.27 -1.95
H 3.73 1.09 -1.36
H 4.67 1.11 0.04

Frequencies (harmonic, cm-1): 17, 70, 72, 103, 126, 160, 167, 195, 224, 253, 289, 303, 339, 352, 365, 396, 432, 444, 468, 505, 516, 535, 564, 582, 607, 623, 643, 755, 777, 811, 850, 858, 878, 895, 939, 966, 980, 993, 1018, 1042, 1065, 1091, 1110, 1112, 1122, 1139, 1144, 1165, 1185, 1188, 1224, 1228, 1235, 1246, 1277, 1293, 1306, 1312, 1340, 1354, 1370, 1378, 1382, 1389, 1395, 1403, 1418, 1423, 1459, 1466, 1478, 1486, 1490, 1496, 1501, 1504, 1520, 1522, 1631, 1744, 3017, 3018, 3020, 3030, 3032, 3044, 3046, 3064, 3069, 3082, 3085, 3088, 3105, 3146, 3152, 3484, 3596, 3677, 3713
Zero-point energy: 193.2 kcal/mol
Entropy at 298.15 K (vibrations below 60 cm^-1 counted as 60): 506.9 J/(mol K)
Rotational constants (GHz): 0.774, 0.464, 0.370